Calculated positions (nm), displacements from the relaxed shape (nm), forces (kJ/mol/nm, ±9) and work on the way back, half of force times distance (kJ/mol), distorted molecules. Atoms in the order of the SMILES, hydrogens last

CP(C)[C@H]1CCC=C[C@H]1CN

Positions:
C1 -0.2533 -0.1614 0.0029
P2 -0.1983 0.0044 -0.0200
C3 -0.2436 0.0978 0.1097
C4 -0.0165 -0.0202 0.0376
C5 0.0559 -0.1283 -0.0743
C6 0.1951 -0.1663 0.0026
C7 0.2670 -0.0606 0.0475
C8 0.2153 0.0846 0.0660
C9 0.0698 0.1084 0.0489
C10 0.0375 0.2055 -0.0637
N11 0.0836 0.1683 -0.2037
H12 -0.2197 -0.2430 -0.0642
H13 -0.3778 -0.1486 0.0073
H14 -0.2372 -0.1824 0.1159
H15 -0.3545 0.1000 0.0994
H16 -0.2192 0.0396 0.1934
H17 -0.2117 0.2023 0.1098
H18 -0.0180 -0.0800 0.1213
H19 -0.0155 -0.2293 -0.0666
H20 0.0673 -0.0867 -0.1680
H21 0.2545 -0.2320 -0.0705
H22 0.1673 -0.2264 0.0867
H23 0.3762 -0.0629 0.0361
H24 0.2813 0.1486 0.0842
H25 0.0416 0.1584 0.1313
H26 0.1103 0.2902 -0.0334
H27 -0.0640 0.2409 -0.0751
H28 0.0049 0.1127 -0.2390
H29 0.1731 0.1207 -0.1971

Displacements:
C1 0.0078 0.0012 -0.0089
P2 -0.0131 0.0058 0.0136
C3 0.0068 -0.0001 0.0029
C4 -0.0038 0.0109 0.0101
C5 -0.0027 0.0074 -0.0155
C6 0.0003 0.0049 0.0030
C7 -0.0052 -0.0122 0.0101
C8 -0.0002 0.0136 0.0107
C9 0.0011 0.0090 0.0081
C10 -0.0094 0.0003 0.0057
N11 0.0056 0.0007 0.0027
H12 0.0117 -0.0029 -0.0057
H13 -0.0082 0.0041 0.0010
H14 -0.0036 0.0109 0.0030
H15 0.0042 -0.0052 0.0018
H16 0.0069 -0.0126 -0.0096
H17 -0.0019 0.0033 0.0053
H18 0.0039 -0.0067 -0.0072
H19 -0.0131 -0.0035 -0.0003
H20 -0.0043 0.0108 -0.0080
H21 0.0024 -0.0016 0.0015
H22 -0.0148 0.0082 -0.0013
H23 -0.0029 -0.0041 -0.0159
H24 0.0034 -0.0071 0.0025
H25 0.0053 0.0101 -0.0022
H26 0.0022 -0.0018 0.0098
H27 -0.0073 0.0016 -0.0072
H28 -0.0042 0.0111 0.0013
H29 0.0047 -0.0017 0.0139

Forces:
C1 -3935 -606 3271
P2 4501 -445 -5270
C3 -3497 1816 1960
C4 713 -426 -4832
C5 -1379 -2025 5931
C6 -3571 -4055 -4125
C7 1941 10260 962
C8 -3282 -11856 -2705
C9 -762 -2142 -2251
C10 3676 1602 -1164
N11 -1422 503 1432
H12 -365 857 458
H13 2949 -680 -616
H14 120 -449 -1591
H15 359 268 587
H16 266 -59 1951
H17 286 -456 29
H18 -72 -1010 2290
H19 1965 2572 -725
H20 217 550 -1807
H21 -599 724 1152
H22 -314 -887 385
H23 -298 -108 680
H24 4960 5354 1517
H25 -1351 1727 3109
H26 -1515 -436 -644
H27 -122 -37 442
H28 1034 -220 -205
H29 -500 -335 -227

Work:
C1 30.3
P2 66.6
C3 9.1
C4 28.1
C5 51.6
C6 16.7
C7 62.8
C8 94.8
C9 19.2
C10 20.4
N11 1.9
H12 4.7
H13 13.8
H14 5.0
H15 -0.6
H16 8.1
H17 0.9
H18 5.0
H19 17.3
H20 -9.7
H21 0.4
H22 1.6
H23 4.8
H24 8.7
H25 -1.7
H26 4.4
H27 1.2
H28 3.5
H29 2.5

Sum of the work: 471.1 kJ/mol. Energy above the relaxed shape: 489.9 kJ/mol

N#CC(=O)CCC(=O)S

Positions:
N1 0.0055 -0.0824 0.3897
C2 0.0193 -0.0274 0.2858
C3 0.0127 0.0274 0.1544
O4 -0.0041 0.1534 0.1374
C5 0.0649 -0.0583 0.0487
C6 0.0509 -0.0128 -0.0924
C7 -0.0812 0.0310 -0.1309
O8 -0.1814 -0.0217 -0.0782
S9 -0.0965 0.1201 -0.2844
H10 0.0062 -0.1493 0.0435
H11 0.1641 -0.0989 0.0823
H12 0.1189 0.0910 -0.1004
H13 0.1042 -0.0828 -0.1771
H14 -0.2114 0.1214 -0.2770

Displacements:
N1 -0.0035 -0.0050 -0.0021
C2 0.0043 0.0010 -0.0014
C3 -0.0134 -0.0024 0.0027
O4 -0.0085 0.0066 0.0034
C5 -0.0034 0.0088 0.0039
C6 -0.0109 -0.0081 0.0007
C7 0.0003 0.0086 0.0031
O8 -0.0047 -0.0005 -0.0035
S9 -0.0018 -0.0022 -0.0039
H10 0.0022 0.0057 -0.0084
H11 -0.0056 0.0012 0.0138
H12 0.0010 0.0024 -0.0033
H13 -0.0009 -0.0108 -0.0099
H14 0.0169 0.0055 0.0063

Forces:
N1 553 1227 -2163
C2 -1207 -1652 3244
C3 870 5497 -1134
O4 -53 -4042 663
C5 -133 -2897 -618
C6 5714 3216 -1831
C7 -3702 -2551 -270
O8 1688 1674 -632
S9 8041 171 -2
H10 -375 -505 820
H11 -538 744 -599
H12 -1383 -2361 -65
H13 -1541 1428 2177
H14 -7932 53 407

Work:
N1 1.8
C2 5.7
C3 14.0
O4 12.0
C5 13.7
C6 44.8
C7 11.9
O8 3.3
S9 7.4
H10 5.3
H11 2.2
H12 3.4
H13 17.8
H14 65.6

Sum of the work: 208.9 kJ/mol. Energy above the relaxed shape: 208.7 kJ/mol

C=C/C=C/N[C@H](C=C)[C@@H]1CO1

Positions:
C1 -0.2930 0.0860 -0.2975
C2 -0.1634 0.1015 -0.2673
C3 -0.0867 0.0566 -0.1642
C4 0.0316 0.0657 -0.1254
N5 0.1041 0.0209 -0.0161
C6 0.0517 -0.0869 0.0645
C7 -0.0528 -0.0435 0.1640
C8 -0.0864 0.0828 0.1886
C9 0.1653 -0.1513 0.1419
C10 0.2715 -0.0722 0.2025
O11 0.2946 -0.1476 0.0819
H12 -0.3588 0.0284 -0.2337
H13 -0.3357 0.1305 -0.3861
H14 -0.1007 0.1601 -0.3337
H15 -0.1599 -0.0132 -0.0827
H16 0.0900 0.1262 -0.1938
H17 0.2018 0.0059 -0.0371
H18 0.0075 -0.1640 -0.0003
H19 -0.1009 -0.1242 0.2184
H20 -0.1612 0.1068 0.2627
H21 -0.0406 0.1640 0.1339
H22 0.1402 -0.2464 0.1873
H23 0.3232 -0.1099 0.2895
H24 0.2708 0.0352 0.1892

Displacements:
C1 0.0000 0.0000 0.0000
C2 0.0000 0.0000 0.0000
C3 0.0121 0.0117 -0.0136
C4 0.0000 0.0000 0.0000
N5 0.0000 0.0000 0.0000
C6 0.0000 0.0000 0.0000
C7 0.0000 0.0000 0.0000
C8 0.0000 0.0000 0.0000
C9 0.0000 0.0000 0.0000
C10 0.0000 0.0000 0.0000
O11 0.0000 0.0000 0.0000
H12 0.0000 0.0000 0.0000
H13 0.0000 0.0000 0.0000
H14 0.0000 0.0000 0.0000
H15 0.0000 0.0000 0.0000
H16 0.0000 0.0000 0.0000
H17 0.0000 0.0000 0.0000
H18 0.0000 0.0000 0.0000
H19 0.0000 0.0000 0.0000
H20 0.0000 0.0000 0.0000
H21 0.0000 0.0000 0.0000
H22 0.0000 0.0000 0.0000
H23 0.0000 0.0000 0.0000
H24 0.0000 0.0000 0.0000

Forces:
C1 42 -213 363
C2 -165 1904 -3077
C3 -7858 -5382 5154
C4 6153 1656 26
N5 -432 -77 88
C6 -104 -86 -1
C7 7 25 -11
C8 -8 -36 25
C9 -6 -2 5
C10 -6 22 -16
O11 21 8 -24
H12 26 -15 24
H13 83 5 27
H14 -299 305 -595
H15 1833 1710 -2059
H16 752 147 100
H17 -59 25 -74
H18 1 1 42
H19 1 -1 5
H20 12 3 -13
H21 6 13 -8
H22 -8 2 -1
H23 10 -6 20
H24 0 -8 1

Work:
C1 0.0
C2 0.0
C3 114.1
C4 0.0
N5 0.0
C6 0.0
C7 0.0
C8 0.0
C9 0.0
C10 0.0
O11 0.0
H12 0.0
H13 0.0
H14 0.0
H15 0.0
H16 0.0
H17 0.0
H18 0.0
H19 0.0
H20 0.0
H21 0.0
H22 0.0
H23 0.0
H24 0.0

Sum of the work: 114.1 kJ/mol. Energy above the relaxed shape: 127.6 kJ/mol

O=[N+]([O-])c1cccc(/C=C\Oc2ccccc2)c1

Positions:
O1 -0.0442 -0.3993 0.3158
N2 -0.0401 -0.3191 0.2243
O3 0.0102 -0.3423 0.1199
C4 -0.0958 -0.1871 0.2490
C5 -0.1540 -0.1594 0.3709
C6 -0.2089 -0.0295 0.3929
C7 -0.1970 0.0667 0.2970
C8 -0.1334 0.0410 0.1681
C9 -0.1332 0.1477 0.0754
C10 -0.0670 0.1483 -0.0467
O11 -0.0049 0.0399 -0.1015
C12 0.0872 0.0589 -0.1978
C13 0.0949 -0.0408 -0.2931
C14 0.1903 -0.0291 -0.3956
C15 0.2671 0.0807 -0.4032
C16 0.2591 0.1857 -0.3102
C17 0.1632 0.1712 -0.2049
C18 -0.0844 -0.0889 0.1488
H19 -0.1649 -0.2362 0.4479
H20 -0.2585 -0.0087 0.4864
H21 -0.2386 0.1624 0.3135
H22 -0.1725 0.2409 0.0996
H23 -0.0713 0.2371 -0.1103
H24 0.0311 -0.1285 -0.2878
H25 0.1978 -0.1066 -0.4713
H26 0.3425 0.0951 -0.4853
H27 0.3204 0.2714 -0.3130
H28 0.1576 0.2454 -0.1291
H29 -0.0355 -0.1150 0.0546

Displacements:
O1 0.0048 0.0002 -0.0007
N2 0.0006 -0.0011 -0.0014
O3 0.0000 -0.0023 0.0030
C4 0.0004 -0.0032 -0.0006
C5 0.0035 -0.0009 -0.0005
C6 0.0005 0.0020 0.0008
C7 0.0020 0.0012 0.0037
C8 0.0030 0.0020 -0.0026
C9 -0.0047 0.0006 0.0026
C10 0.0017 0.0001 0.0004
O11 0.0035 0.0011 -0.0008
C12 0.0035 -0.0005 0.0035
C13 -0.0005 0.0010 0.0025
C14 0.0013 0.0003 0.0016
C15 -0.0032 -0.0027 0.0015
C16 0.0012 0.0022 -0.0010
C17 -0.0017 -0.0008 0.0013
C18 0.0001 0.0004 -0.0005
H19 -0.0013 0.0001 0.0021
H20 -0.0002 -0.0006 0.0008
H21 0.0012 -0.0017 0.0025
H22 0.0046 0.0012 -0.0004
H23 -0.0016 0.0008 -0.0005
H24 -0.0001 0.0000 0.0002
H25 -0.0006 0.0014 -0.0005
H26 -0.0005 0.0023 -0.0013
H27 -0.0011 0.0008 0.0004
H28 -0.0001 -0.0027 0.0007
H29 0.0006 0.0008 -0.0024

Forces:
O1 -304 -376 793
N2 -543 186 2000
O3 1053 -205 -2817
C4 -216 1402 -95
C5 -776 356 603
C6 656 -1336 0
C7 814 -672 -1797
C8 -1088 -1126 2865
C9 2511 -727 -3431
C10 -998 237 1128
O11 -1124 27 1487
C12 -528 -583 -850
C13 669 -596 -771
C14 -1759 -1678 417
C15 2715 2903 -1004
C16 -2032 -1841 1029
C17 2119 1037 -1294
C18 303 -161 -541
H19 186 254 -407
H20 5 11 46
H21 -329 898 140
H22 -834 1198 536
H23 119 -260 172
H24 56 234 117
H25 -17 72 179
H26 -860 -415 789
H27 554 675 -185
H28 -95 463 449
H29 -256 25 443

Work:
O1 1.0
N2 1.7
O3 4.0
C4 2.3
C5 1.7
C6 1.2
C7 2.9
C8 6.5
C9 10.6
C10 0.6
O11 2.5
C12 2.3
C13 1.4
C14 1.1
C15 9.0
C16 3.8
C17 3.1
C18 -0.1
H19 0.5
H20 0.0
H21 0.8
H22 1.3
H23 0.2
H24 0.0
H25 0.0
H26 0.8
H27 0.1
H28 0.5
H29 0.6

Sum of the work: 60.1 kJ/mol. Energy above the relaxed shape: 60.7 kJ/mol